## Bond lengths and angles of O=C(O)CCC(=O)[C@H](O)c1ccc([N+](=O)[O-])cc1, computed (gas phase, atoms numbered as in the SMILES, hydrogens last)

{"bond": "O1=C2", "length_angstrom": 1.205}
{"bond": "C2-O3", "length_angstrom": 1.342}
{"bond": "C2-C4", "length_angstrom": 1.503}
{"bond": "C4-C5", "length_angstrom": 1.516}
{"bond": "C5-C6", "length_angstrom": 1.508}
{"bond": "C6=O7", "length_angstrom": 1.212}
{"bond": "C6-C8", "length_angstrom": 1.527}
{"bond": "C8-O9", "length_angstrom": 1.397}
{"bond": "C8-C10", "length_angstrom": 1.511}
{"bond": "C10:C11", "length_angstrom": 1.393}
{"bond": "C11:C12", "length_angstrom": 1.389}
{"bond": "C12:C13", "length_angstrom": 1.385}
{"bond": "C13-N14", "length_angstrom": 1.469}
{"bond": "N14=O15", "length_angstrom": 1.222}
{"bond": "N14-O16", "length_angstrom": 1.222}
{"bond": "C13:C17", "length_angstrom": 1.387}
{"bond": "C17:C18", "length_angstrom": 1.387}
{"bond": "C18:C10", "length_angstrom": 1.395}

{"angle": "O1-C2-O3", "value_degrees": 123.1}
{"angle": "O1-C2-C4", "value_degrees": 124.8}
{"angle": "O3-C2-C4", "value_degrees": 112.1}
{"angle": "C2-C4-C5", "value_degrees": 110.4}
{"angle": "C4-C5-C6", "value_degrees": 111.3}
{"angle": "C5-C6-O7", "value_degrees": 122.2}
{"angle": "C5-C6-C8", "value_degrees": 118.7}
{"angle": "O7-C6-C8", "value_degrees": 119.1}
{"angle": "C6-C8-O9", "value_degrees": 109.6}
{"angle": "C6-C8-C10", "value_degrees": 110.3}
{"angle": "O9-C8-C10", "value_degrees": 111.1}
{"angle": "C8-C10-C11", "value_degrees": 120.8}
{"angle": "C8-C10-C18", "value_degrees": 119.5}
{"angle": "C11-C10-C18", "value_degrees": 119.7}